Calculated reaction enthalpies from bond strengths (gas phase, 298.15 K, bond dissociation enthalpies in kJ/mol, ±2 kJ/mol)

CS(=O)(=O)CNCCc1ccccc1 + OO -> CS(=O)(=O)CNO + OCCc1ccccc1
Broken: N-C in CS(=O)(=O)CNCCc1ccccc1 360, O-O in OO 210
Formed: N-O in CS(=O)(=O)CNO 269, C-O in OCCc1ccccc1 400
ΔH = 570 - 669 = -99 kJ/mol

NN=Cc1ccc(N)cc1 + O -> NO + N=Cc1ccc(N)cc1
Broken: N-N in NN=Cc1ccc(N)cc1 263, O-H in O 496
Formed: N-O in NO 266, N-H in N=Cc1ccc(N)cc1 382
ΔH = 759 - 648 = 111 kJ/mol

CCc1ccccc1C(C)=O + N -> CC(N)=O + CCc1ccccc1
Broken: C-C in CCc1ccccc1C(C)=O 399, N-H in N 449
Formed: C-N in CC(N)=O 410, C-H in CCc1ccccc1 471
ΔH = 848 - 881 = -33 kJ/mol

CN(C)c1nc(C(N)=O)c[nH]1 + C -> CNC(=O)c1c[nH]c(N(C)C)n1 + [H][H]
Broken: N-H in CN(C)c1nc(C(N)=O)c[nH]1 480, C-H in C 438
Formed: N-C in CNC(=O)c1c[nH]c(N(C)C)n1 408, H-H in [H][H] 435
ΔH = 918 - 843 = 75 kJ/mol